## Calculated conformers of C/N=C(/Cc1ccc(C)cc1)C(=O)OC (gas phase, atoms numbered as in the SMILES, hydrogens last, ±0.1 kcal/mol)

conformer	shape	energy above the lowest (kcal/mol)
1	N2-C3-C4-C5 118°; C3-C4-C5-C6 -67°; N2-C3-C12-O13 -40°; C3-C12-O14-C15 177°	0.00
2	N2-C3-C4-C5 -123°; C3-C4-C5-C6 -100°; N2-C3-C12-O13 -120°; C3-C12-O14-C15 177°	0.05
3	N2-C3-C4-C5 -120°; C3-C4-C5-C6 79°; N2-C3-C12-O13 -121°; C3-C12-O14-C15 178°	0.06
4	N2-C3-C4-C5 -121°; C3-C4-C5-C6 -98°; N2-C3-C12-O13 -120°; C3-C12-O14-C15 176°	0.06
5	N2-C3-C4-C5 -98°; C3-C4-C5-C6 -114°; N2-C3-C12-O13 -6°; C3-C12-O14-C15 -179°	1.20